Bonds broken and formed (calculated, gas phase, 298.15 K, bond dissociation enthalpies in kcal/mol, from a machine-learned potential, ±0.6 kcal/mol)

C#CCC(Cc1ccc(F)cc1)=NO + [H][H] -> F + C#CCC(Cc1ccccc1)=NO
Broken: F-C in C#CCC(Cc1ccc(F)cc1)=NO 126.5, H-H in [H][H] 104.1
Formed: F-H in F 136.3, C-H in C#CCC(Cc1ccccc1)=NO 112.9
ΔH = 230.6 - 249.2 = -18.6 kcal/mol

C=C(C)CC(=NO)C(F)(F)F + O -> OCC(=NO)C(F)(F)F + C=CC
Broken: C-C in C=C(C)CC(=NO)C(F)(F)F 85.6, O-H in O 118.6
Formed: C-O in OCC(=NO)C(F)(F)F 79.6, C-H in C=CC 107.6
ΔH = 204.2 - 187.2 = 17.0 kcal/mol